Computed conformers (isolated molecules, atoms numbered as in the SMILES, hydrogens last, from a machine-learned potential, ±0.4 kJ/mol)

CO[P@@H]COC(F)(F)F:

conformer: shape | ΔE (kJ/mol)
- 1: C1-O2-P3-C4 109°; O2-P3-C4-O5 -83°; P3-C4-O5-C6 176°; C4-O5-C6-F7 -61° | 0.00
- 2: C1-O2-P3-C4 138°; O2-P3-C4-O5 -85°; P3-C4-O5-C6 175°; C4-O5-C6-F7 59° | 1.52
- 3: C1-O2-P3-C4 103°; O2-P3-C4-O5 55°; P3-C4-O5-C6 -171°; C4-O5-C6-F7 -58° | 3.16
- 4: C1-O2-P3-C4 153°; O2-P3-C4-O5 58°; P3-C4-O5-C6 -174°; C4-O5-C6-F7 -179° | 4.01
- 5: C1-O2-P3-C4 109°; O2-P3-C4-O5 -82°; P3-C4-O5-C6 -103°; C4-O5-C6-F7 177° | 4.67

CO[P@@H]Cc1ccccc1:

- 1: C1-O2-P3-C4 112°; O2-P3-C4-C5 -69°; P3-C4-C5-C6 -81° | 0.00
- 2: C1-O2-P3-C4 110°; O2-P3-C4-C5 -68°; P3-C4-C5-C6 100° | 0.01
- 3: C1-O2-P3-C4 113°; O2-P3-C4-C5 162°; P3-C4-C5-C6 85° | 2.51

CO[P@@H]Cc1ccco1:

- 1: C1-O2-P3-C4 110°; O2-P3-C4-C5 -74°; P3-C4-C5-C6 101° | 0.00
- 2: C1-O2-P3-C4 106°; O2-P3-C4-C5 -73°; P3-C4-C5-C6 -88° | 1.56
- 3: C1-O2-P3-C4 142°; O2-P3-C4-C5 -77°; P3-C4-C5-C6 89° | 1.70
- 4: C1-O2-P3-C4 164°; O2-P3-C4-C5 55°; P3-C4-C5-C6 -99° | 2.62
- 5: C1-O2-P3-C4 159°; O2-P3-C4-C5 168°; P3-C4-C5-C6 -86° | 3.09

COc1ccc(C[P@@H]CC(=O)O)cc1:

- 1: C1-O2-C3-C4 1°; C5-C6-C7-P8 77°; C6-C7-P8-C9 73°; C7-P8-C9-C10 59°; P8-C9-C10-O11 -86° | 0.00
- 2: C1-O2-C3-C4 0°; C5-C6-C7-P8 100°; C6-C7-P8-C9 -51°; C7-P8-C9-C10 -79°; P8-C9-C10-O11 76° | 2.33
- 3: C1-O2-C3-C4 -179°; C5-C6-C7-P8 101°; C6-C7-P8-C9 -42°; C7-P8-C9-C10 -79°; P8-C9-C10-O11 43° | 4.18
- 4: C1-O2-C3-C4 1°; C5-C6-C7-P8 -108°; C6-C7-P8-C9 59°; C7-P8-C9-C10 50°; P8-C9-C10-O11 18° | 7.84
- 5: C1-O2-C3-C4 0°; C5-C6-C7-P8 71°; C6-C7-P8-C9 59°; C7-P8-C9-C10 51°; P8-C9-C10-O11 16° | 8.22

COc1ccc(C[P@@H]CO)cc1:

- 1: C1-O2-C3-C4 0°; C5-C6-C7-P8 -97°; C6-C7-P8-C9 71°; C7-P8-C9-O10 47°; P8-C9-O10-H23 59° | 0.00
- 2: C1-O2-C3-C4 0°; C5-C6-C7-P8 81°; C6-C7-P8-C9 70°; C7-P8-C9-O10 46°; P8-C9-O10-H23 59° | 0.35
- 3: C1-O2-C3-C4 -1°; C5-C6-C7-P8 95°; C6-C7-P8-C9 -51°; C7-P8-C9-O10 -72°; P8-C9-O10-H23 -59° | 2.14
- 4: C1-O2-C3-C4 180°; C5-C6-C7-P8 78°; C6-C7-P8-C9 70°; C7-P8-C9-O10 49°; P8-C9-O10-H23 180° | 2.41
- 5: C1-O2-C3-C4 179°; C5-C6-C7-P8 93°; C6-C7-P8-C9 -159°; C7-P8-C9-O10 48°; P8-C9-O10-H23 60° | 5.33

COc1ccc(C[P@@H]NC(C)=O)cc1:

- 1: C1-O2-C3-C4 179°; C5-C6-C7-P8 74°; C6-C7-P8-N9 59°; C7-P8-N9-C10 53°; P8-N9-C10-C11 -177° | 0.00
- 2: C1-O2-C3-C4 2°; C5-C6-C7-P8 77°; C6-C7-P8-N9 60°; C7-P8-N9-C10 54°; P8-N9-C10-C11 -177° | 0.33
- 3: C1-O2-C3-C4 179°; C5-C6-C7-P8 -87°; C6-C7-P8-N9 -161°; C7-P8-N9-C10 60°; P8-N9-C10-C11 178° | 2.15
- 4: C1-O2-C3-C4 -180°; C5-C6-C7-P8 89°; C6-C7-P8-N9 -159°; C7-P8-N9-C10 60°; P8-N9-C10-C11 178° | 2.33
- 5: C1-O2-C3-C4 0°; C5-C6-C7-P8 95°; C6-C7-P8-N9 -36°; C7-P8-N9-C10 -73°; P8-N9-C10-C11 177° | 5.18